# Deprotonation enthalpies, calculated (gas phase, 298.15 K, ±2 kJ/mol)

## CC(=O)OCCC(=O)O

ion formed,atom,deprotonation enthalpy (kJ/mol)
CC(=O)OCCC(=O)[O-],O,1423.6
CC(=O)OC[CH-]C(=O)O,C,1494.3
[CH2-]C(=O)OCCC(=O)O,C,1537.2

## CC(=O)C(NC(=O)c1ccccc1)[N+](=O)[O-]

ion formed,atom,deprotonation enthalpy (kJ/mol)
CC(=O)[C-](NC(=O)c1ccccc1)[N+](=O)[O-],C,1372.9
CC(=O)C([N-]C(=O)c1ccccc1)[N+](=O)[O-],N,1393.0
[CH2-]C(=O)C(NC(=O)c1ccccc1)[N+](=O)[O-],C,1422.2

## CS(=O)(=O)c1cccc2ccc(C(N)=O)cc12

ion formed,atom,deprotonation enthalpy (kJ/mol)
CS(=O)(=O)c1cccc2ccc(C([NH-])=O)cc12,N,1453.0
[CH2-]S(=O)(=O)c1cccc2ccc(C(N)=O)cc12,C,1487.7

## CCN1CCOC(S)C1

ion formed,atom,deprotonation enthalpy (kJ/mol)
CCN1CCOC([S-])C1,S,1462.9

## CC(=O)COC(=O)C(O)[N+](=O)[O-]

ion formed,atom,deprotonation enthalpy (kJ/mol)
CC(=O)COC(=O)[C-](O)[N+](=O)[O-],C,1385.2
CC(=O)[CH-]OC(=O)C(O)[N+](=O)[O-],C,1411.6
[CH2-]C(=O)COC(=O)C(O)[N+](=O)[O-],C,1417.4

## C=CC(CO)OP(=O)(O)O

ion formed,atom,deprotonation enthalpy (kJ/mol)
C=CC(CO)OP(=O)([O-])O,O,1338.5

## C=CC(CC(=O)O)OC(=O)COC(C)=O

ion formed,atom,deprotonation enthalpy (kJ/mol)
C=CC(CC(=O)[O-])OC(=O)COC(C)=O,O,1401.7
C=CC(CC(=O)O)OC(=O)[CH-]OC(C)=O,C,1498.3
C=CC(CC(=O)O)OC(=O)COC([CH2-])=O,C,1505.0